## Reaction energies (computed, isolated molecules, 298.15 K, ±2 to 4 kJ/mol)

reaction	ΔH (kJ/mol)
COCCOC(=N)CCC(C)=NO + water, O ⇌ COCCOC(=N)CCC(C)=O + hydroxylamine, NO	31.8
COCCOC(=N)CCC(C)(O)O ⇌ COCCOC(=N)CCC(C)=O + water, O	11.0
COCCOC(=N)CCC(C)(O)OC ⇌ COCCOC(=N)CCC(C)=O + methanol, CO	33.4
CN=C(C)CCC(=N)OCCOC + water, O ⇌ COCCOC(=N)CCC(C)=O + methylamine, CN	-9.2
COCOC(=N)CCl + hydrogen chloride, Cl ⇌ COCOC(C)=N + chlorine, ClCl	108.4
COCOC(C)N ⇌ COCOC(C)=N + hydrogen, [H][H]	63.2
ethane, CC + COCOC=N ⇌ COCOC(C)=N + methane, C	-42.3
CC(=N)OCOCCl + hydrogen chloride, Cl ⇌ COCOC(C)=N + chlorine, ClCl	131.2
COc1ccc(CC(=N)OC(Cl)CN)cc1 + hydrogen chloride, Cl ⇌ COc1ccc(CC(=N)OCCN)cc1 + chlorine, ClCl	131.6
COc1ccc(CC(=N)OCC(N)Cl)cc1 + hydrogen chloride, Cl ⇌ COc1ccc(CC(=N)OCCN)cc1 + chlorine, ClCl	146.8
COc1ccc(CC(N)OCCN)cc1 ⇌ COc1ccc(CC(=N)OCCN)cc1 + hydrogen, [H][H]	59.4
CC(=N)OCCN + COc1ccc(C)cc1 ⇌ COc1ccc(CC(=N)OCCN)cc1 + methane, C	-14.5
COc1ccc(COC(=N)CC2CCC2)cc1Cl + hydrogen chloride, Cl ⇌ COc1ccc(COC(=N)CC2CCC2)cc1 + chlorine, ClCl	111.7
methylcyclobutane, CC1CCC1 + COc1ccc(COC(C)=N)cc1 ⇌ COc1ccc(COC(=N)CC2CCC2)cc1 + methane, C	-24.7
COc1ccc(COC(=N)CC2CCC2)c(Cl)c1 + hydrogen chloride, Cl ⇌ COc1ccc(COC(=N)CC2CCC2)cc1 + chlorine, ClCl	117.5
COc1ccc(COC(=N)CC2CCC2)c([N+](=O)[O-])c1 + water, O ⇌ COc1ccc(COC(=N)CC2CCC2)cc1 + nitric acid, O[N+](=O)[O-]	115.6
CCC(=N)OCc1ccc(OC)cc1 + methanol, CO ⇌ COc1ccc(COC(=N)CCO)cc1 + methane, C	-30.5
COc1ccc(COC(=N)CCO)cc1Cl + hydrogen chloride, Cl ⇌ COc1ccc(COC(=N)CCO)cc1 + chlorine, ClCl	112.9
COc1ccc(COC(=N)CCO)cc1[N+](=O)[O-] + water, O ⇌ COc1ccc(COC(=N)CCO)cc1 + nitric acid, O[N+](=O)[O-]	100.8
COC(=N)CCO + COc1ccc(C)cc1 ⇌ COc1ccc(COC(=N)CCO)cc1 + methane, C	-19.2
CC(=N)OCP(C)C + toluene, Cc1ccccc1 ⇌ CP(C)COC(=N)Cc1ccccc1 + methane, C	-12.8
CP(C)COC(=N)Cc1ccc(Cl)cc1 + hydrogen chloride, Cl ⇌ CP(C)COC(=N)Cc1ccccc1 + chlorine, ClCl	114.9
CP(CCl)COC(=N)Cc1ccccc1 + hydrogen chloride, Cl ⇌ CP(C)COC(=N)Cc1ccccc1 + chlorine, ClCl	109.6
CP(C)COC(=N)Cc1ccccc1[N+](=O)[O-] + water, O ⇌ CP(C)COC(=N)Cc1ccccc1 + nitric acid, O[N+](=O)[O-]	116.0
CS(=O)(=O)CC(N)OCN ⇌ CS(=O)(=O)CC(=N)OCN + hydrogen, [H][H]	54.5
CC(=N)OCN + dimethyl sulfone, CS(C)(=O)=O ⇌ CS(=O)(=O)CC(=N)OCN + methane, C	-2.6
CS(=O)(=O)CC(=N)OC(N)Cl + hydrogen chloride, Cl ⇌ CS(=O)(=O)CC(=N)OCN + chlorine, ClCl	124.6
CCS(C)(=O)=O + N=COCN ⇌ CS(=O)(=O)CC(=N)OCN + methane, C	-30.3
CC(=N)OCS(C)(=O)=O + chloromethane, CCl ⇌ CS(=O)(=O)COC(=N)CCl + methane, C	-5.2
CS(=O)(=O)COC(=N)CO + hydrogen chloride, Cl ⇌ CS(=O)(=O)COC(=N)CCl + water, O	-16.5
chloroethane, CCCl + CS(=O)(=O)COC=N ⇌ CS(=O)(=O)COC(=N)CCl + methane, C	-25.2
CS(=O)(=O)C(Cl)OC(=N)CCl + hydrogen chloride, Cl ⇌ CS(=O)(=O)COC(=N)CCl + chlorine, ClCl	109.2